# Tautomeric equilibria, calculated (isolated molecules, 298.15 K, ±0.5 kcal/mol)

{"tautomer_a": "CSc1ccccc1OC(C)=O", "tautomer_b": "C=C(O)Oc1ccccc1SC", "delta_h_a_to_b_kcal_per_mol": 25.3, "delta_g_a_to_b_kcal_per_mol": 26.0, "b_at_equilibrium": "<1"}